Computed deprotonation enthalpies (isolated molecules, 298.15 K, ±0.4 kcal/mol)

**NN=COC(F)(F)F**

ion formed         atom  deprotonation enthalpy (kcal/mol)
[NH-]N=COC(F)(F)F  N     365.2

**NN=CS**

ion formed  atom  deprotonation enthalpy (kcal/mol)
NN=C[S-]    S     334.4
[NH-]N=CS   N     367.8